## Bonds broken and formed, calculated (gas phase, 298.15 K, bond dissociation enthalpies in kJ/mol, ±2 kJ/mol)

OCCc1cn[nH]c1 + methane (C) -> methanol (CO) + CCc1cn[nH]c1
Broken: O-C in OCCc1cn[nH]c1 399.8, C-H in methane (C) 438.0
Formed: O-C in methanol (CO) 384.1, C-H in CCc1cn[nH]c1 425.0
ΔH = 837.8 - 809.1 = 28.7 kJ/mol